# Calculated conformers (isolated molecules, atoms numbered as in the SMILES, hydrogens last, ±0.1 kcal/mol)

## NNc1noc(O)n1

conformer	shape	energy above the lowest (kcal/mol)
1	H9-N1-N2-C3 83°; N1-N2-C3-N4 -16°; O5-C6-O7-H12 -179°	0.00
2	H9-N1-N2-C3 -32°; N1-N2-C3-N4 -16°; O5-C6-O7-H12 0°	1.28
3	H9-N1-N2-C3 81°; N1-N2-C3-N4 151°; O5-C6-O7-H12 179°	2.04
4	H9-N1-N2-C3 81°; N1-N2-C3-N4 153°; O5-C6-O7-H12 0°	3.08

## NNc1nonc1Oc1cncnn1

conformer	shape	energy above the lowest (kcal/mol)
1	H15-N1-N2-C3 -34°; N1-N2-C3-N4 -8°; N6-C7-O8-C9 129°; C7-O8-C9-C10 -172°; hydrogen bond N2-H···N14 2.22 Å	0.00
2	H15-N1-N2-C3 -151°; N1-N2-C3-N4 -144°; N6-C7-O8-C9 -130°; C7-O8-C9-C10 -166°	2.67

## NNc1nsc(OC(F)(F)F)c1/N=C/c1nccn1/C=N/O

conformer	shape	energy above the lowest (kcal/mol)
1	H23-N1-N2-C3 84°; N1-N2-C3-N4 -17°; S5-C6-O7-C8 51°; C6-O7-C8-F9 176°; C6-C12-N13-C14 -38°	0.00
2	H23-N1-N2-C3 83°; N1-N2-C3-N4 -15°; S5-C6-O7-C8 -50°; C6-O7-C8-F9 65°; C6-C12-N13-C14 34°	0.34
3	H23-N1-N2-C3 -86°; N1-N2-C3-N4 127°; S5-C6-O7-C8 87°; C6-O7-C8-F9 175°; C6-C12-N13-C14 154°	4.07
4	H23-N1-N2-C3 -31°; N1-N2-C3-N4 -18°; S5-C6-O7-C8 -67°; C6-O7-C8-F9 -177°; C6-C12-N13-C14 -40°	4.91
5	H23-N1-N2-C3 -23°; N1-N2-C3-N4 125°; S5-C6-O7-C8 -120°; C6-O7-C8-F9 -103°; C6-C12-N13-C14 146°	6.22